# Conformers (calculated, isolated molecules, atoms numbered as in the SMILES, hydrogens last, from a machine-learned potential, ±0.4 kJ/mol)

## C/C=C\C(=O)Cc1ccccc1

| conformer | shape | relative energy (kJ/mol) |
| --- | --- | --- |
| 1 | C2-C3-C4-O5 14°; C3-C4-C6-C7 -68°; C4-C6-C7-C8 115° | 0.0 |
| 2 | C2-C3-C4-O5 9°; C3-C4-C6-C7 67°; C4-C6-C7-C8 -114° | 0.4 |
| 3 | C2-C3-C4-O5 6°; C3-C4-C6-C7 66°; C4-C6-C7-C8 -110° | 0.4 |
| 4 | C2-C3-C4-O5 7°; C3-C4-C6-C7 65°; C4-C6-C7-C8 59° | 0.4 |
| 5 | C2-C3-C4-O5 11°; C3-C4-C6-C7 -178°; C4-C6-C7-C8 99° | 4.5 |

## CCC(=O)/C=C/C(N)=O

| conformer | shape | relative energy (kJ/mol) |
| --- | --- | --- |
| 1 | C1-C2-C3-O4 -1°; C2-C3-C5-C6 -178°; C5-C6-C7-N8 -179°; C6-C7-N8-H17 179° | 0.0 |
| 2 | C1-C2-C3-O4 -108°; C2-C3-C5-C6 -178°; C5-C6-C7-N8 179°; C6-C7-N8-H17 -1° | 4.4 |
| 3 | C1-C2-C3-O4 0°; C2-C3-C5-C6 0°; C5-C6-C7-N8 -180°; C6-C7-N8-H17 -1° | 4.6 |
| 4 | C1-C2-C3-O4 0°; C2-C3-C5-C6 2°; C5-C6-C7-N8 -23°; C6-C7-N8-H17 -175° | 5.6 |